Bond dissociation enthalpy by substituent (calculated, gas phase, 298.15 K, ±2 kJ/mol):

substituent: molecule; product; bond dissociation enthalpy (kJ/mol)
- tert-butyl: CC(C)(C)c1cccc(NCC(=O)O)c1; CC(C)(C)c1[c]c(NCC(=O)O)ccc1 + [H]; 465.7
- dimethylamino: CN(C)c1cccc(NCC(=O)O)c1; CN(C)c1[c]c(NCC(=O)O)ccc1 + [H]; 466.6
- benzyl: O=C(O)CNc1cccc(Cc2ccccc2)c1; O=C(O)CNc1[c]c(Cc2ccccc2)ccc1 + [H]; 467.8
- vinyl: C=Cc1cccc(NCC(=O)O)c1; C=Cc1[c]c(NCC(=O)O)ccc1 + [H]; 469.9
- ethyl: CCc1cccc(NCC(=O)O)c1; CCc1[c]c(NCC(=O)O)ccc1 + [H]; 471.1
- methyl: Cc1cccc(NCC(=O)O)c1; Cc1[c]c(NCC(=O)O)ccc1 + [H]; 471.2
- carbamoyl: NC(=O)c1cccc(NCC(=O)O)c1; NC(=O)c1[c]c(NCC(=O)O)ccc1 + [H]; 471.3
- H: O=C(O)CNc1ccccc1; O=C(O)CNc1[c]cccc1 + [H]; 471.5
- aminomethyl: NCc1cccc(NCC(=O)O)c1; NCc1[c]c(NCC(=O)O)ccc1 + [H]; 471.8
- cyclopropyl: O=C(O)CNc1cccc(C2CC2)c1; O=C(O)CNc1[c]c(C2CC2)ccc1 + [H]; 472.7
- acetyl: CC(=O)c1cccc(NCC(=O)O)c1; CC(=O)c1[c]c(NCC(=O)O)ccc1 + [H]; 473.2
- methylthio: CSc1cccc(NCC(=O)O)c1; CSc1[c]c(NCC(=O)O)ccc1 + [H]; 473.2
- carboxy: O=C(O)CNc1cccc(C(=O)O)c1; O=C(O)CNc1[c]c(C(=O)O)ccc1 + [H]; 475.7
- methoxycarbonyl: COC(=O)c1cccc(NCC(=O)O)c1; COC(=O)c1[c]c(NCC(=O)O)ccc1 + [H]; 477.0
- bromo: O=C(O)CNc1cccc(Br)c1; O=C(O)CNc1[c]c(Br)ccc1 + [H]; 477.2
- trifluoromethyl: O=C(O)CNc1cccc(C(F)(F)F)c1; O=C(O)CNc1[c]c(C(F)(F)F)ccc1 + [H]; 477.8
- cyano: N#Cc1cccc(NCC(=O)O)c1; N#Cc1[c]c(NCC(=O)O)ccc1 + [H]; 478.4
- methylsulfonyl: CS(=O)(=O)c1cccc(NCC(=O)O)c1; CS(=O)(=O)c1[c]c(NCC(=O)O)ccc1 + [H]; 479.5
- formyl: O=Cc1cccc(NCC(=O)O)c1; O=Cc1[c]c(NCC(=O)O)ccc1 + [H]; 481.6
- fluoro: O=C(O)CNc1cccc(F)c1; O=C(O)CNc1[c]c(F)ccc1 + [H]; 483.3

- isopropenyl: C=C(C)CC(=O)C1CC1; [CH2]C(=C)C + O=[C]C1CC1; 298.7
- 4-methoxyphenyl: COc1ccc(CC(=O)C2CC2)cc1; [CH2]c1ccc(OC)cc1 + O=[C]C1CC1; 301.4
- ethynyl: C#CCC(=O)C1CC1; C#C[CH2] + O=[C]C1CC1; 302.1
- methylthio: CSCC(=O)C1CC1; [CH2]SC + O=[C]C1CC1; 323.3
- amino: NCC(=O)C1CC1; [CH2]N + O=[C]C1CC1; 327.2
- H: acetylcyclopropane (CC(=O)C1CC1); [CH3] + O=[C]C1CC1; 356.4